Reaction enthalpies from bond strengths, computed (gas phase, 298.15 K, bond dissociation enthalpies in kJ/mol, machine-learned potential, ±2 kJ/mol)

NC(=O)c1cccnn1 + OO (hydrogen peroxide) -> O (water) + NC(=O)c1ccc(O)nn1
Broken: H-C in NC(=O)c1cccnn1 458, O-O in OO (hydrogen peroxide) 210
Formed: H-O in O (water) 496, C-O in NC(=O)c1ccc(O)nn1 488
ΔH = 668 - 984 = -316 kJ/mol

c1cscn1 + OO (hydrogen peroxide) -> Oc1cncs1 + O (water)
Broken: C-H in c1cscn1 497, O-O in OO (hydrogen peroxide) 210
Formed: C-O in Oc1cncs1 462, H-O in O (water) 496
ΔH = 707 - 958 = -251 kJ/mol